Computed bonds broken and formed (gas phase, 298.15 K, bond dissociation enthalpies in kJ/mol, ±2 kJ/mol)

C=CC=C(C(N)=O)C(=O)S(C)=O + C (methane) → CS(C)=O (dimethyl sulfoxide) + C=CC=C(C=O)C(N)=O; broken S-C in C=CC=C(C(N)=O)C(=O)S(C)=O 173.1, C-H in C (methane) 438.0; formed S-C in CS(C)=O (dimethyl sulfoxide) 227.0, C-H in C=CC=C(C=O)C(N)=O 379.2; ΔH 611.1 - 606.2 = 4.9 kJ/mol

CC(=O)Oc1cc(C#N)no1 + F (hydrogen fluoride) → CF (fluoromethane) + N#Cc1cc(OC=O)on1; broken C-C in CC(=O)Oc1cc(C#N)no1 410.2, F-H in F (hydrogen fluoride) 570.3; formed C-F in CF (fluoromethane) 461.5, C-H in N#Cc1cc(OC=O)on1 423.4; ΔH 980.5 - 884.9 = 95.6 kJ/mol